Deprotonation enthalpies of CC(O)(C#N)S(C)(=O)=O, calculated (isolated molecules, 298.15 K, machine-learned potential, ±2 kJ/mol):

ion formed	atom	deprotonation enthalpy (kJ/mol)
CC([O-])(C#N)S(C)(=O)=O	O	1390
[CH2-]S(=O)(=O)C(C)(O)C#N	C	1458